## Bonds broken and formed (computed, isolated molecules, 298.15 K, bond dissociation enthalpies in kJ/mol, from a machine-learned potential, ±2 kJ/mol)

C=CC(C(=C)C)S(C)=O + ClCl (chlorine) → Cl (hydrogen chloride) + C=CC(C(=C)C)S(=O)CCl
Broken: H-C in C=CC(C(=C)C)S(C)=O 424, Cl-Cl in ClCl (chlorine) 242
Formed: H-Cl in Cl (hydrogen chloride) 431, C-Cl in C=CC(C(=C)C)S(=O)CCl 342
ΔH = 666 - 773 = -107 kJ/mol

C=CC(CC)S(C)=O + C (methane) → C=CC(C)S(C)=O + CC (ethane)
Broken: C-C in C=CC(CC)S(C)=O 315, C-H in C (methane) 438
Formed: C-C in C=CC(C)S(C)=O 318, C-H in CC (ethane) 423
ΔH = 753 - 741 = 12 kJ/mol